Effects of one substituent (calculated, gas phase, 298.15 K, ±2 kJ/mol)

**Deprotonation enthalpy**

substituent      molecule             product                  deprotonation enthalpy (kJ/mol)
trifluoromethyl  CC(C)CC(N)CC(F)(F)F  CC(C)CC([NH-])CC(F)(F)F  1607
acetoxy          CC(=O)OCC(N)CC(C)C   CC(=O)OCC([NH-])CC(C)C   1620
H                CC(C)CC(C)N          CC(C)CC(C)[NH-]          1640
methylthio       CSCC(N)CC(C)C        CSCC([NH-])CC(C)C        1622
ethyl            CCCC(N)CC(C)C        CCCC([NH-])CC(C)C        1633
hydroxy          CC(C)CC(N)CO         CC(C)CC([NH-])CO         1592
aminomethyl      CC(C)CC(N)CCN        CC(C)CC([NH-])CCN        1618
dimethylamino    CC(C)CC(N)CN(C)C     CC(C)CC([NH-])CN(C)C     1639

**Hydrolysis of the C(=O)-O bond with O**

substituent    molecule                product                     reaction enthalpy (kJ/mol)
hydroxymethyl  CN(C)COC(=O)CCO         CN(C)CO + O=C(O)CCO         18
benzyl         CN(C)COC(=O)CCc1ccccc1  CN(C)CO + O=C(O)CCc1ccccc1  24
amino          CN(C)COC(=O)CN          CN(C)CO + NCC(=O)O          17
cyclopropyl    CN(C)COC(=O)CC1CC1      CN(C)CO + O=C(O)CC1CC1      18
carbamoyl      CN(C)COC(=O)CC(N)=O     CN(C)CO + NC(=O)CC(=O)O     21
mercapto       CN(C)COC(=O)CS          CN(C)CO + O=C(O)CS          19
4-pyridyl      CN(C)COC(=O)Cc1ccncc1   CN(C)CO + O=C(O)Cc1ccncc1   26
formyl         CN(C)COC(=O)CC=O        CN(C)CO + O=CCC(=O)O        19

**Oxidation of the sulfur atom with hydrogen peroxide with OO**

substituent    molecule            product                     reaction enthalpy (kJ/mol)
chloro         C=CCSCCl            C=CCS(=O)CCl + O            -206
methyl         C=CCSCC             C=CCS(=O)CC + O             -216
bromo          C=CCSCBr            C=CCS(=O)CBr + O            -202
ethyl          C=CCSCCC            C=CCS(=O)CCC + O            -215
nitro          C=CCSC[N+](=O)[O-]  C=CCS(=O)C[N+](=O)[O-] + O  -195
formyl         C=CCSCC=O           C=CCS(=O)CC=O + O           -203
hydroxymethyl  C=CCSCCO            C=CCS(=O)CCO + O            -223
carbamoyl      C=CCSCC(N)=O        C=CCS(=O)CC(N)=O + O        -218